# Deprotonation enthalpy by substituent, computed (gas phase, 298.15 K, ±0.02 eV)

substituent	molecule	product	deprotonation enthalpy (eV)
carboxy	CS(=O)(=O)C1CCN(C(=O)O)C(=O)C1	CS(=O)(=O)C1[CH-]C(=O)N(C(=O)O)CC1	14.497
trifluoromethyl	CS(=O)(=O)C1CCN(C(F)(F)F)C(=O)C1	CS(=O)(=O)C1[CH-]C(=O)N(C(F)(F)F)CC1	14.906
bromo	CS(=O)(=O)C1CCN(Br)C(=O)C1	CS(=O)(=O)C1[CH-]C(=O)N(Br)CC1	15.080
chloro	CS(=O)(=O)C1CCN(Cl)C(=O)C1	CS(=O)(=O)C1[CH-]C(=O)N(Cl)CC1	15.122
fluoro	CS(=O)(=O)C1CCN(F)C(=O)C1	CS(=O)(=O)C1[CH-]C(=O)N(F)CC1	15.123
hydroxymethyl	CS(=O)(=O)C1CCN(CO)C(=O)C1	CS(=O)(=O)C1[CH-]C(=O)N(CO)CC1	15.154
phenyl	CS(=O)(=O)C1CCN(c2ccccc2)C(=O)C1	CS(=O)(=O)C1[CH-]C(=O)N(c2ccccc2)CC1	15.190
methylthio	CSN1CCC(S(C)(=O)=O)CC1=O	CSN1CCC(S(C)(=O)=O)[CH-]C1=O	15.219
methoxy	CON1CCC(S(C)(=O)=O)CC1=O	CON1CCC(S(C)(=O)=O)[CH-]C1=O	15.265
tert-butyl	CC(C)(C)N1CCC(S(C)(=O)=O)CC1=O	CC(C)(C)N1CCC(S(C)(=O)=O)[CH-]C1=O	15.466
methyl	CN1CCC(S(C)(=O)=O)CC1=O	CN1CCC(S(C)(=O)=O)[CH-]C1=O	15.517
ethyl	CCN1CCC(S(C)(=O)=O)CC1=O	CCN1CCC(S(C)(=O)=O)[CH-]C1=O	15.629

substituent	molecule	product	deprotonation enthalpy (eV)
2-hydroxyethyl	OCCC(Br)CO	[O-]CC(Br)CCO	15.074
methylsulfonyl	CS(=O)(=O)C(Br)CO	CS(=O)(=O)C(Br)C[O-]	15.234
nitro	O=[N+]([O-])C(Br)CO	O=[N+]([O-])C(Br)C[O-]	15.243
4-nitrophenyl	O=[N+]([O-])c1ccc(C(Br)CO)cc1	O=[N+]([O-])c1ccc(C(Br)C[O-])cc1	15.298
cyano	N#CC(Br)CO	N#CC(Br)C[O-]	15.302
4-(trifluoromethyl)phenyl	OCC(Br)c1ccc(C(F)(F)F)cc1	[O-]CC(Br)c1ccc(C(F)(F)F)cc1	15.439
2-oxopropyl	CC(=O)CC(Br)CO	CC(=O)CC(Br)C[O-]	15.474
chloromethyl	OCC(Br)CCl	[O-]CC(Br)CCl	15.569
phenoxy	OCC(Br)Oc1ccccc1	[O-]CC(Br)Oc1ccccc1	15.596
chloro	OCC(Cl)Br	[O-]CC(Cl)Br	15.619
methoxy	COC(Br)CO	COC(Br)C[O-]	15.713
tert-butyl	CC(C)(C)C(Br)CO	CC(C)(C)C(Br)C[O-]	15.801